Bonds broken and formed (computed, gas phase, 298.15 K, bond dissociation enthalpies in kJ/mol, machine-learned potential, ±2 kJ/mol)

Nc1n[nH]c(O)n1 + chloromethane, CCl → methanol, CO + Nc1n[nH]c(Cl)n1; broken O-C in Nc1n[nH]c(O)n1 505, C-Cl in chloromethane, CCl 350; formed O-C in methanol, CO 384, C-Cl in Nc1n[nH]c(Cl)n1 417; ΔH 855 - 801 = 54 kJ/mol